# Computed bond dissociation enthalpies of C#Cc1nc2ccc(OC)cc2[nH]1 (isolated molecules, 298.15 K, ±0.02 eV)

bond: radicals formed, bond dissociation enthalpy (eV)
C-O: C#Cc1nc2ccc([O])cc2[nH]1 + [CH3], 2.672
N-H: C#CC1=Nc2ccc(OC)cc2[N]1 + [H], 4.063
C-H: C#Cc1nc2ccc(O[CH2])cc2[nH]1 + [H], 4.226
C-O: C#Cc1nc2cc[c]cc2[nH]1 + C[O], 4.409
C-H: C#Cc1nc2c[c]c(OC)cc2[nH]1 + [H], 4.912
C-H: C#Cc1nc2ccc(OC)[c]c2[nH]1 + [H], 4.936
C-H: C#Cc1nc2[c]cc(OC)cc2[nH]1 + [H], 4.973
C-H: [C]#Cc1nc2ccc(OC)cc2[nH]1 + [H], 5.485
C-C: [C]#C + COc1ccc2n[c][nH]c2c1, 6.165